**Calculated conformers of C#C[C@@H](O)/C=C/C(=O)c1ccc([N+](=O)[O-])cc1 (gas phase, atoms numbered as in the SMILES, hydrogens last, from a machine-learned potential, ±0.4 kJ/mol)**

conformer: shape | energy above the lowest (kJ/mol)
1: C2-C3-O4-H20 -47°; C2-C3-C5-C6 -122°; C5-C6-C7-O8 11°; C6-C7-C9-C10 -163°; C11-C12-N13-O14 0° | 0.00
2: C2-C3-O4-H20 -47°; C2-C3-C5-C6 -121°; C5-C6-C7-O8 14°; C6-C7-C9-C10 18°; C11-C12-N13-O14 -180° | 0.04
3: C2-C3-O4-H20 42°; C2-C3-C5-C6 -130°; C5-C6-C7-O8 -9°; C6-C7-C9-C10 163°; C11-C12-N13-O14 -1° | 0.86
4: C2-C3-O4-H20 -56°; C2-C3-C5-C6 8°; C5-C6-C7-O8 -17°; C6-C7-C9-C10 161°; C11-C12-N13-O14 -179° | 3.40
5: C2-C3-O4-H20 -49°; C2-C3-C5-C6 -126°; C5-C6-C7-O8 151°; C6-C7-C9-C10 148°; C11-C12-N13-O14 179° | 4.36